Relaxed molecules, calculated positions (Å). Atoms in the order of the SMILES, hydrogens last

C=C(CO/C=C\Br)Cc1ccccc1

27
C=C(CO/C=C\Br)Cc1ccccc1
C -2.621 1.191 0.070
C -1.389 0.720 0.265
C -0.299 1.606 0.796
O 0.400 0.982 1.879
C -0.353 0.802 2.984
C -0.088 -0.130 3.895
Br 1.325 -1.349 3.695
C -0.998 -0.704 -0.033
C 0.137 -0.783 -1.026
C -0.103 -0.572 -2.384
C 0.940 -0.612 -3.302
C 2.240 -0.857 -2.871
C 2.488 -1.064 -1.519
C 1.442 -1.027 -0.601
H -2.876 2.215 0.309
H -3.402 0.566 -0.341
H 0.466 1.773 0.039
H -0.703 2.569 1.117
H -1.193 1.475 3.125
H -0.660 -0.226 4.801
H -0.689 -1.189 0.895
H -1.870 -1.238 -0.412
H -1.113 -0.376 -2.722
H 0.739 -0.452 -4.352
H 3.052 -0.888 -3.584
H 3.495 -1.254 -1.175
H 1.635 -1.178 0.452

C=C/C=C(/Cc1ccccc1)C(=O)OC(C)=O

31
C=C/C=C(/Cc1ccccc1)C(=O)OC(C)=O
C 4.000 0.746 -2.813
C 2.921 0.130 -2.313
C 2.552 0.282 -0.918
C 1.508 -0.270 -0.266
C 1.263 -0.027 1.201
C -0.113 0.548 1.453
C -0.994 -0.070 2.339
C -2.271 0.444 2.544
C -2.683 1.582 1.860
C -1.811 2.204 0.972
C -0.536 1.688 0.770
C 0.512 -1.116 -0.969
O 0.235 -1.093 -2.138
O -0.071 -1.985 -0.087
C -1.364 -2.472 -0.294
C -2.339 -1.516 -0.909
O -1.615 -3.560 0.121
H 4.622 1.377 -2.192
H 4.281 0.635 -3.849
H 2.300 -0.488 -2.944
H 3.222 0.900 -0.327
H 1.365 -0.960 1.754
H 2.028 0.659 1.569
H -0.683 -0.966 2.860
H -2.944 -0.048 3.232
H -3.675 1.980 2.015
H -2.125 3.089 0.435
H 0.134 2.167 0.067
H -2.164 -1.449 -1.979
H -3.339 -1.889 -0.716
H -2.214 -0.521 -0.480

CC(=O)N/N=C\C=C/B(O)O

20
CC(=O)N/N=C\C=C/B(O)O
C -2.036 2.611 2.075
C -2.303 1.135 2.012
O -3.215 0.580 2.590
N -1.438 0.385 1.246
N -0.428 0.960 0.556
C 0.347 0.223 -0.168
C 0.287 -1.221 -0.334
C 1.088 -1.938 -1.151
B 2.224 -1.429 -2.096
O 2.506 -0.105 -2.227
O 2.973 -2.305 -2.832
H -2.809 3.063 2.685
H -2.033 3.040 1.077
H -1.054 2.798 2.506
H -1.649 -0.601 1.194
H 1.117 0.766 -0.695
H -0.447 -1.770 0.247
H 0.911 -3.010 -1.141
H 3.226 0.040 -2.845
H 2.738 -3.222 -2.699

CC(C)C(=O)C(=O)c1ccc([N+](=O)[O-])cc1

27
CC(C)C(=O)C(=O)c1ccc([N+](=O)[O-])cc1
C 1.945 -2.938 -2.151
C 1.653 -1.465 -1.932
C 0.520 -0.960 -2.832
C 1.272 -1.190 -0.500
O 1.059 -2.041 0.335
C 1.208 0.289 -0.094
O 2.100 1.019 -0.478
C 0.107 0.779 0.780
C 0.178 2.100 1.230
C -0.838 2.630 2.009
C -1.921 1.818 2.315
N -3.010 2.376 3.133
O -3.969 1.655 3.364
O -2.886 3.525 3.528
C -2.022 0.508 1.882
C -0.993 -0.015 1.108
H 1.067 -3.541 -1.925
H 2.755 -3.280 -1.509
H 2.227 -3.110 -3.188
H 2.540 -0.860 -2.132
H -0.395 -1.523 -2.645
H 0.792 -1.097 -3.877
H 0.316 0.098 -2.676
H 1.034 2.697 0.957
H -0.810 3.645 2.372
H -2.886 -0.080 2.150
H -1.045 -1.040 0.776

C[C@@H](O)S

10
C[C@@H](O)S
C 0.598 0.743 -0.615
C 0.188 -0.384 0.302
O -0.305 0.201 1.486
S -1.010 -1.524 -0.458
H -0.272 1.345 -0.873
H 1.319 1.378 -0.105
H 1.042 0.350 -1.526
H 1.044 -1.031 0.516
H -0.691 -0.495 2.023
H -1.915 -0.582 -0.752

CC(C)[C@@H](O)[C@@H](O)CC(F)F

25
CC(C)[C@@H](O)[C@@H](O)CC(F)F
C 1.464 0.448 1.499
C 1.024 1.092 0.188
C 1.397 2.570 0.171
C -0.473 0.940 -0.040
O -0.770 1.457 -1.328
C -1.017 -0.482 0.071
O -2.412 -0.338 -0.187
C -0.362 -1.439 -0.918
C -0.701 -2.882 -0.669
F -2.058 -3.081 -0.686
F -0.278 -3.262 0.567
H 2.516 0.659 1.684
H 0.892 0.851 2.337
H 1.339 -0.635 1.499
H 1.539 0.606 -0.644
H 0.907 3.094 0.994
H 1.094 3.040 -0.761
H 2.473 2.693 0.290
H -0.999 1.527 0.723
H -1.708 1.295 -1.469
H -0.865 -0.842 1.091
H -2.806 -1.211 -0.230
H 0.723 -1.362 -0.853
H -0.652 -1.171 -1.933
H -0.267 -3.568 -1.395

CC(C)[C@@H]1CC(=O)N1

19
CC(C)[C@@H]1CC(=O)N1
C -0.400 -1.599 -1.114
C 0.459 -0.534 -0.444
C 1.631 -1.162 0.299
C -0.390 0.294 0.498
C -1.392 1.291 -0.139
C -0.615 2.382 0.612
O -0.723 3.569 0.767
N 0.282 1.461 1.088
H -0.812 -2.281 -0.368
H -1.231 -1.158 -1.663
H 0.191 -2.190 -1.813
H 0.850 0.145 -1.208
H 1.272 -1.823 1.091
H 2.268 -0.402 0.751
H 2.248 -1.755 -0.376
H -0.851 -0.349 1.254
H -2.427 1.196 0.177
H -1.331 1.369 -1.223
H 0.976 1.546 1.810

C=C[C@@H](OC(=O)Cc1ccc(C)cc1)C(=O)OC

34
C=C[C@@H](OC(=O)Cc1ccc(C)cc1)C(=O)OC
C 2.100 -2.197 -3.108
C 1.991 -0.888 -3.315
C 0.836 -0.047 -2.864
O -0.094 -0.857 -2.162
C -1.273 -0.257 -1.888
O -1.594 0.812 -2.333
C -2.072 -1.068 -0.901
C -1.641 -0.674 0.493
C -2.141 0.487 1.080
C -1.703 0.889 2.335
C -0.753 0.146 3.037
C -0.309 0.567 4.409
C -0.251 -1.009 2.440
C -0.688 -1.414 1.183
C 1.359 1.099 -2.001
O 2.023 1.993 -2.456
O 1.021 0.962 -0.723
C 1.461 2.021 0.136
H 2.964 -2.736 -3.465
H 1.334 -2.750 -2.586
H 2.763 -0.336 -3.834
H 0.351 0.424 -3.720
H -1.895 -2.128 -1.068
H -3.123 -0.841 -1.058
H -2.867 1.085 0.544
H -2.104 1.793 2.776
H -0.241 1.650 4.485
H -1.015 0.227 5.167
H 0.665 0.145 4.652
H 0.492 -1.598 2.962
H -0.275 -2.307 0.732
H 2.548 2.054 0.162
H 1.080 2.973 -0.223
H 1.053 1.782 1.112